Computed tautomers (gas phase, 298.15 K, ±2 kJ/mol)

tautomer A,tautomer B,ΔH (A to B) (kJ/mol),ΔG (A to B) (kJ/mol),B at equilibrium (%)
CCc1nc(N)cc(Cl)n1,CC=C1N=C(N)C=C(Cl)N1,103,100,<1
CCc1nc(N)cc(Cl)n1,CCC1=NC(=N)CC(Cl)=N1,111,109,<1
CCc1nc(N)cc(Cl)n1,CCc1nc(Cl)cc(=N)[nH]1,53,54,<1
CCc1nc(N)cc(Cl)n1,CC=C1N=C(N)CC(Cl)=N1,90,88,<1
CCc1nc(N)cc(NC(C)=O)n1,CC=C1NC(=N)C=C(NC(C)=O)N1,127,123,<1
CCc1nc(N)cc(NC(C)=O)n1,CCc1nc(=N)cc(NC(C)=O)[nH]1,84,84,<1
CCc1nc(N)cc(NC(C)=O)n1,CCc1nc(N)cc(N=C(C)O)n1,27,31,<1
CCc1nc(S)cc(C2CC2)n1,CCc1nc(C2CC2)cc(=S)[nH]1,-9,-7,95
CCc1nc(S)cc(C2CC2)n1,CC=C1NC(=S)C=C(C2CC2)N1,65,62,<1
CCc1nc(S)cc(C2CC2)n1,CC=C1N=C(C2CC2)C=C(S)N1,106,103,<1
CCc1nc(S)cc(C2CC2)n1,CC=C1N=C(C2CC2)CC(=S)N1,62,61,<1
CCc1nc(SC)cc([N+](=O)[O-])n1,CC=C1N=C(SC)C=C([N+](=O)[O-])N1,85,82,<1
CCc1nc(SC)cc([N+](=O)[O-])n1,CC=C1N=C([N+](=O)[O-])C=C(SC)N1,106,102,<1